# Reaction enthalpies from bond strengths (computed, gas phase, 298.15 K, bond dissociation enthalpies in kcal/mol, ±0.5 kcal/mol)

Cc1ccc(C=O)s1 + chloromethane, CCl → methane, C + Cc1sc(C=O)cc1Cl
Broken: H-C in Cc1ccc(C=O)s1 115.7, C-Cl in chloromethane, CCl 83.6
Formed: H-C in methane, C 104.7, C-Cl in Cc1sc(C=O)cc1Cl 98.5
ΔH = 199.3 - 203.2 = -3.9 kcal/mol